Computed geometry (isolated molecules, Å, at the energy minimum)

17
C5H7NO4
H 2.0835 -1.8604 -2.1642
H 2.2433 -0.1000 -1.9448
C -0.4032 -0.0753 1.1001
H 0.7945 -0.7741 -2.7315
O 0.9276 -1.1064 -0.6891
C -1.8907 0.1362 1.1813
O -2.4283 1.1593 1.5073
H -3.4941 -0.7767 0.8900
N 0.3911 1.0838 1.4601
C 1.5485 -0.9397 -1.9577
H -0.1209 -1.0028 1.5958
H 0.3537 1.6834 2.2670
C 0.2092 0.0218 -0.3230
C 1.0077 1.2255 0.2459
O -2.5520 -0.9802 0.8304
O 1.8396 1.9820 -0.1742
H -0.5096 0.3236 -1.0932

Structure: CO[C@@H]1C(=O)N[C@H]1C(=O)O

26
C8H15NO2
H 0.5730 2.5089 -2.9706
O 0.1434 0.5848 -2.3152
O 2.0261 2.6440 -0.7293
H -1.1575 2.1151 -2.8307
H -0.1316 -2.3495 2.5550
C -0.2861 -0.8736 0.9768
C -0.8759 0.1999 1.8872
H -0.7501 1.3705 -0.6264
H 1.3126 -1.3591 2.3673
H -1.9720 -0.9254 -0.3923
H -1.4748 -0.2705 2.6672
C 0.5134 -1.8643 1.8220
C 1.4514 1.6221 -0.4575
H -0.1868 1.3957 -4.1357
H -1.0042 -2.4004 -0.3914
H 2.5716 0.3942 0.9090
N 1.7211 0.5994 0.4111
H 0.9600 -2.6397 1.1978
H 1.0312 -1.0846 -0.7157
H -2.0942 -2.0597 0.9559
H -0.0923 0.7854 2.3667
C -1.4049 -1.6079 0.2421
C -0.1723 1.7246 -3.1017
H -1.5272 0.8821 1.3411
C 0.6480 -0.2856 -0.0761
C 0.1781 0.8939 -0.9567

Structure: CO[C@@H]1C(=O)N[C@H]1C(C)(C)C

21
C6H11NO3
H -2.0326 -0.9046 -2.2351
H 3.1369 0.3083 -0.1048
H 1.7444 1.0721 1.7155
O -0.9504 0.2488 -0.8938
H 1.3775 -1.3125 0.7985
H 0.8352 0.6372 -1.6319
C 2.2697 0.9233 -0.3498
C 0.6172 -0.5338 0.8686
C -0.6143 -0.8086 -0.0400
C -2.1529 -0.0179 -1.6086
H -2.9826 -0.1696 -0.9197
O -2.5858 -1.0463 1.5662
H -0.5604 -1.7563 -0.5822
H 2.6157 1.9560 -0.4488
H 0.4606 1.5867 0.6301
N -0.2902 -0.7242 2.0079
C -1.4277 -0.8981 1.2745
C 1.2451 0.8421 0.7712
O 1.7775 0.4388 -1.5854
H -2.3413 0.8477 -2.2351
H -0.1412 -0.6889 3.0027

Structure: CO[C@@H]1C(=O)N[C@@H]1CCO

21
C6H11NO3
O -0.0866 -2.1740 -0.3596
H 0.7179 1.5194 -1.7372
C -0.6241 -0.8897 -0.3858
O 2.1841 1.8688 1.5238
N 0.1583 0.8419 -1.2455
H 0.7062 2.9243 0.5153
H -1.5979 -0.8446 0.1153
H 0.0677 0.4435 2.1624
C -0.6004 -0.1757 -1.7619
H -1.9075 -3.1636 -0.2987
H 1.3699 -0.2094 0.1788
H 2.7318 2.6404 1.6724
C -0.0242 1.0472 1.2578
H -1.0679 1.3526 1.1564
C 0.3687 0.2013 0.0677
O -1.0193 -0.4096 -2.8652
H -1.2417 -2.8956 -1.9285
H -0.4920 -4.0926 -0.8432
H 0.5163 2.8583 2.2730
C -0.9904 -3.1301 -0.8940
C 0.8312 2.2871 1.3968

Structure: CO[C@@H]1C(=O)N[C@H]1CCO